# Computed tautomeric equilibria (gas phase, 298.15 K, ±0.5 kcal/mol)

tautomer A             tautomer B             ΔH (A to B) (kcal/mol)  ΔG (A to B) (kcal/mol)
C=C(O)Nc1cccc(CCCC)c1  CCCCc1cccc(NC(C)=O)c1  -24.3                   -24.5
CCCCc1cccc(N=C(C)O)c1  CCCCc1cccc(NC(C)=O)c1  -10.5                   -10.7
CCCC=C1C=C(O)C=CC1     CCCCc1cccc(O)c1        -28.5                   -28.1
CCCC=C1C=CCC(O)=C1     CCCCc1cccc(O)c1        -23.8                   -23.7
CCCCC1=CC(=O)C=CC1     CCCCc1cccc(O)c1        -15.3                   -14.9
CCCCC1=CC(=O)CC=C1     CCCCc1cccc(O)c1        -16.5                   -15.7